# Calculated effects of one substituent (gas phase, 298.15 K, ±0.5 kcal/mol)

## Bond dissociation enthalpy

| substituent | molecule | product | bond dissociation enthalpy (kcal/mol) |
| --- | --- | --- | --- |
| aminomethyl | NCC(N)C(=O)OCC=O | [NH]C(CN)C(=O)OCC=O + [H] | 100.1 |
| phenyl | NC(C(=O)OCC=O)c1ccccc1 | [NH]C(C(=O)OCC=O)c1ccccc1 + [H] | 101.2 |
| cyclopropyl | NC(C(=O)OCC=O)C1CC1 | [NH]C(C(=O)OCC=O)C1CC1 + [H] | 101.4 |
| methyl | CC(N)C(=O)OCC=O | CC([NH])C(=O)OCC=O + [H] | 101.9 |
| amino | NC(N)C(=O)OCC=O | [NH]C(N)C(=O)OCC=O + [H] | 102.3 |
| acetyl | CC(=O)C(N)C(=O)OCC=O | CC(=O)C([NH])C(=O)OCC=O + [H] | 102.5 |
| carbamoyl | NC(=O)C(N)C(=O)OCC=O | [NH]C(C(N)=O)C(=O)OCC=O + [H] | 102.6 |
| methoxycarbonyl | COC(=O)C(N)C(=O)OCC=O | COC(=O)C([NH])C(=O)OCC=O + [H] | 102.6 |
| dimethylamino | CN(C)C(N)C(=O)OCC=O | CN(C)C([NH])C(=O)OCC=O + [H] | 104.4 |
| methylsulfonyl | CS(=O)(=O)C(N)C(=O)OCC=O | CS(=O)(=O)C([NH])C(=O)OCC=O + [H] | 104.8 |
| bromo | NC(Br)C(=O)OCC=O | [NH]C(Br)C(=O)OCC=O + [H] | 105.1 |
| fluoro | NC(F)C(=O)OCC=O | [NH]C(F)C(=O)OCC=O + [H] | 107.1 |

## Deprotonation enthalpy

| substituent | molecule | product | deprotonation enthalpy (kcal/mol) |
| --- | --- | --- | --- |
| cyano | C=CCNC(=O)C(N)C#N | C=CCNC(=O)C([NH-])C#N | 360.6 |
| 4-nitrophenyl | C=CCNC(=O)C(N)c1ccc([N+](=O)[O-])cc1 | C=CCNC(=O)C([NH-])c1ccc([N+](=O)[O-])cc1 | 362.1 |
| acetyl | C=CCNC(=O)C(N)C(C)=O | C=CCNC(=O)C([NH-])C(C)=O | 369.1 |
| formyl | C=CCNC(=O)C(N)C=O | C=CCNC(=O)C([NH-])C=O | 370.7 |
| ethynyl | C#CC(N)C(=O)NCC=C | C#CC([NH-])C(=O)NCC=C | 370.8 |
| methoxycarbonyl | C=CCNC(=O)C(N)C(=O)OC | C=CCNC(=O)C([NH-])C(=O)OC | 371.9 |
| hydroxy | C=CCNC(=O)C(N)O | C=CCNC(=O)C([NH-])O | 373.8 |
| isopropyl | C=CCNC(=O)C(N)C(C)C | C=CCNC(=O)C([NH-])C(C)C | 374.3 |
| cyclopropyl | C=CCNC(=O)C(N)C1CC1 | C=CCNC(=O)C([NH-])C1CC1 | 374.8 |
| amino | C=CCNC(=O)C(N)N | C=CCNC(=O)C([NH-])N | 375.3 |
| aminomethyl | C=CCNC(=O)C(N)CN | C=CCNC(=O)C([NH-])CN | 375.7 |
| ethyl | C=CCNC(=O)C(N)CC | C=CCNC(=O)C([NH-])CC | 375.9 |

## Hydrolysis of the C(=O)-O bond with O

| substituent | molecule | product | reaction enthalpy (kcal/mol) |
| --- | --- | --- | --- |
| bromo | COCCC(=O)OCBr | COCCC(=O)O + OCBr | 1.1 |
| cyano | COCCC(=O)OCC#N | COCCC(=O)O + N#CCO | 2.7 |
| isopropenyl | C=C(C)COC(=O)CCOC | C=C(C)CO + COCCC(=O)O | 4.1 |
| 4-aminophenyl | COCCC(=O)OCc1ccc(N)cc1 | COCCC(=O)O + Nc1ccc(CO)cc1 | 4.6 |
| 4-(trifluoromethyl)phenyl | COCCC(=O)OCc1ccc(C(F)(F)F)cc1 | COCCC(=O)O + OCc1ccc(C(F)(F)F)cc1 | 4.8 |
| H | COCCC(=O)OC | CO + COCCC(=O)O | 4.9 |
| dimethylphosphino | COCCC(=O)OCP(C)C | COCCC(=O)O + CP(C)CO | 6.0 |
| dihydroxyboryl | COCCC(=O)OCB(O)O | COCCC(=O)O + OCB(O)O | 6.8 |